Bond strengths, computed (gas phase, 298.15 K, machine-learned potential, ±0.5 kcal/mol)

CCc1ccc(C#N)o1:

| bond | radicals formed | bond dissociation enthalpy (kcal/mol) |
| --- | --- | --- |
| C-C | methyl radical ([CH3]) + [CH2]c1ccc(C#N)o1 | 74.8 |
| C-H | C[CH]c1ccc(C#N)o1 + hydrogen atom ([H]) | 84.0 |
| C-H | [CH2]Cc1ccc(C#N)o1 + hydrogen atom ([H]) | 102.4 |
| C-C | ethyl radical ([CH2]C) + N#Cc1cc[c]o1 | 113.2 |
| C-H | CCc1[c]cc(C#N)o1 + hydrogen atom ([H]) | 120.5 |
| C-H | CCc1c[c]c(C#N)o1 + hydrogen atom ([H]) | 120.8 |
| C-C | CCc1cc[c]o1 + [C]#N | 139.3 |

CCc1ccc(C(C)=O)o1:

| bond | radicals formed | bond dissociation enthalpy (kcal/mol) |
| --- | --- | --- |
| C-C | methyl radical ([CH3]) + [CH2]c1ccc(C(C)=O)o1 | 73.7 |
| C-H | C[CH]c1ccc(C(C)=O)o1 + hydrogen atom ([H]) | 83.1 |
| C-C | CCc1ccc([C]=O)o1 + methyl radical ([CH3]) | 86.3 |
| C-H | [CH2]C(=O)c1ccc(CC)o1 + hydrogen atom ([H]) | 96.1 |
| C-H | [CH2]Cc1ccc(C(C)=O)o1 + hydrogen atom ([H]) | 102.4 |
| C-C | CCc1cc[c]o1 + acetyl radical (C[C]=O) | 107.1 |
| C-C | ethyl radical ([CH2]C) + CC(=O)c1cc[c]o1 | 112.0 |
| C-H | CCc1[c]cc(C(C)=O)o1 + hydrogen atom ([H]) | 119.9 |
| C-H | CCc1c[c]c(C(C)=O)o1 + hydrogen atom ([H]) | 120.5 |

CCc1ccc(C(F)(F)F)o1:

| bond | radicals formed | bond dissociation enthalpy (kcal/mol) |
| --- | --- | --- |
| C-C | methyl radical ([CH3]) + [CH2]c1ccc(C(F)(F)F)o1 | 75.6 |
| C-H | C[CH]c1ccc(C(F)(F)F)o1 + hydrogen atom ([H]) | 84.9 |
| C-H | [CH2]Cc1ccc(C(F)(F)F)o1 + hydrogen atom ([H]) | 102.5 |
| C-C | ethyl radical ([CH2]C) + FC(F)(F)c1cc[c]o1 | 113.2 |
| C-C | CCc1cc[c]o1 + F[C](F)F | 116.1 |
| C-F | CCc1ccc([C](F)F)o1 + fluorine atom ([F]) | 118.8 |
| C-H | CCc1[c]cc(C(F)(F)F)o1 + hydrogen atom ([H]) | 120.4 |
| C-H | CCc1c[c]c(C(F)(F)F)o1 + hydrogen atom ([H]) | 120.9 |

CCc1ccc(CC)o1:

| bond | radicals formed | bond dissociation enthalpy (kcal/mol) |
| --- | --- | --- |
| C-C | methyl radical ([CH3]) + [CH2]c1ccc(CC)o1 | 74.0 |
| C-H | C[CH]c1ccc(CC)o1 + hydrogen atom ([H]) | 84.4 |
| C-H | [CH2]Cc1ccc(CC)o1 + hydrogen atom ([H]) | 102.0 |
| C-C | ethyl radical ([CH2]C) + CCc1cc[c]o1 | 111.4 |
| C-H | CCc1[c]cc(CC)o1 + hydrogen atom ([H]) | 119.5 |

CCc1ccc(F)o1:

| bond | radicals formed | bond dissociation enthalpy (kcal/mol) |
| --- | --- | --- |
| C-C | methyl radical ([CH3]) + [CH2]c1ccc(F)o1 | 74.3 |
| C-H | C[CH]c1ccc(F)o1 + hydrogen atom ([H]) | 84.4 |
| C-H | [CH2]Cc1ccc(F)o1 + hydrogen atom ([H]) | 102.2 |
| C-C | ethyl radical ([CH2]C) + Fc1cc[c]o1 | 113.0 |
| C-H | CCc1[c]cc(F)o1 + hydrogen atom ([H]) | 119.8 |
| C-H | CCc1c[c]c(F)o1 + hydrogen atom ([H]) | 121.7 |
| C-F | CCc1cc[c]o1 + fluorine atom ([F]) | 130.5 |

CCc1ccc(S(C)(=O)=O)o1:

| bond | radicals formed | bond dissociation enthalpy (kcal/mol) |
| --- | --- | --- |
| C-S | CCc1ccc([S](=O)=O)o1 + methyl radical ([CH3]) | 72.9 |
| C-C | methyl radical ([CH3]) + [CH2]c1ccc(S(C)(=O)=O)o1 | 75.4 |
| C-H | C[CH]c1ccc(S(C)(=O)=O)o1 + hydrogen atom ([H]) | 84.5 |
| C-S | CCc1cc[c]o1 + C[S](=O)=O | 87.1 |
| C-H | [CH2]Cc1ccc(S(C)(=O)=O)o1 + hydrogen atom ([H]) | 102.5 |
| C-H | [CH2]S(=O)(=O)c1ccc(CC)o1 + hydrogen atom ([H]) | 103.9 |
| C-C | ethyl radical ([CH2]C) + CS(=O)(=O)c1cc[c]o1 | 113.0 |
| C-H | CCc1[c]cc(S(C)(=O)=O)o1 + hydrogen atom ([H]) | 120.2 |
| C-H | CCc1c[c]c(S(C)(=O)=O)o1 + hydrogen atom ([H]) | 121.4 |

CCc1ccc(SC)o1:

| bond | radicals formed | bond dissociation enthalpy (kcal/mol) |
| --- | --- | --- |
| C-S | CCc1ccc([S])o1 + methyl radical ([CH3]) | 58.6 |
| C-C | methyl radical ([CH3]) + [CH2]c1ccc(SC)o1 | 74.0 |
| C-H | C[CH]c1ccc(SC)o1 + hydrogen atom ([H]) | 84.2 |
| C-S | CCc1cc[c]o1 + C[S] | 93.8 |
| C-H | [CH2]Sc1ccc(CC)o1 + hydrogen atom ([H]) | 95.6 |
| C-H | [CH2]Cc1ccc(SC)o1 + hydrogen atom ([H]) | 102.3 |
| C-C | ethyl radical ([CH2]C) + CSc1cc[c]o1 | 111.3 |
| C-H | CCc1[c]cc(SC)o1 + hydrogen atom ([H]) | 119.5 |
| C-H | CCc1c[c]c(SC)o1 + hydrogen atom ([H]) | 120.0 |

CN(C)c1ccc(C#N)o1:

| bond | radicals formed | bond dissociation enthalpy (kcal/mol) |
| --- | --- | --- |
| C-N | methyl radical ([CH3]) + C[N]c1ccc(C#N)o1 | 63.2 |
| C-H | [CH2]N(C)c1ccc(C#N)o1 + hydrogen atom ([H]) | 92.1 |
| C-N | C[N]C + N#Cc1cc[c]o1 | 107.0 |
| C-H | CN(C)c1c[c]c(C#N)o1 + hydrogen atom ([H]) | 120.3 |
| C-H | CN(C)c1[c]cc(C#N)o1 + hydrogen atom ([H]) | 121.0 |
| C-C | CN(C)c1cc[c]o1 + [C]#N | 141.1 |